## Calculated heats of reaction (gas phase, 298.15 K, from a machine-learned potential, ±0.6 kcal/mol)

| reaction | type | ΔH (kcal/mol) |
| --- | --- | --- |
| COC(O)C(C)CCS -> CC(C=O)CCS + CO | reverse of the addition of methanol to the carbonyl group | 10.8 |
| CC(CCS)C(=O)O + O -> CC(C=O)CCS + OO | reverse of the oxidation of the C(=O)-H group with hydrogen peroxide | 88.5 |
| CC(C=NO)CCS + O -> CC(C=O)CCS + NO | reverse of the oxime formation | 13.4 |
| CC(CO)CCS -> CC(C=O)CCS + [H][H] | reverse of the hydrogenation of the C=O bond | 16.0 |
| CC(CCS)C(O)O -> CC(C=O)CCS + O | reverse of the hydration of the carbonyl group | 5.8 |
| CCC=O + CCCS -> CC(C=O)CCS + C | reverse of the exchange of groups with methane | -3.8 |
| CC(CCS)C(O)C#N -> CC(C=O)CCS + C#N | reverse of the addition of hydrogen cyanide to the carbonyl group | 13.0 |
| O=CC(CCl)CCS + Cl -> CC(C=O)CCS + ClCl | reverse of the chlorination of a saturated carbon | 27.5 |
| CCCCP(=O)(O)O -> O=P(O)(O)CC1CC1 + [H][H] | reverse of the opening of the three-membered ring with hydrogen | 36.0 |
| CC1CC1 + CP(=O)(O)O -> O=P(O)(O)CC1CC1 + C | reverse of the exchange of groups with methane | -1.4 |
| O=P(O)(O)CC1(Cl)CC1 + Cl -> O=P(O)(O)CC1CC1 + ClCl | reverse of the chlorination of a saturated carbon | 29.0 |
| CC(C)CP(=O)(O)O -> O=P(O)(O)CC1CC1 + [H][H] | reverse of the opening of the three-membered ring with hydrogen | 37.7 |
| O=P(O)(O)C(Cl)C1CC1 + Cl -> O=P(O)(O)CC1CC1 + ClCl | reverse of the chlorination of a saturated carbon | 25.5 |
| O=S(=O)(NCS)C(F)Cl + Cl -> O=S(=O)(CF)NCS + ClCl | reverse of the chlorination of a saturated carbon | 26.6 |
| O=S(=O)(CF)NC(S)Cl + Cl -> O=S(=O)(CF)NCS + ClCl | reverse of the chlorination of a saturated carbon | 26.7 |
| ClC1CNc2ocnc2C1 + Cl -> c1nc2c(o1)NCCC2 + ClCl | reverse of the chlorination of a saturated carbon | 30.0 |
| O=[N+]([O-])c1nc2c(o1)NCCC2 + O -> c1nc2c(o1)NCCC2 + O[N+](=O)[O-] | reverse of the nitration of the aromatic ring with nitric acid | 22.1 |
| ClC1CCc2ncoc2N1 + Cl -> c1nc2c(o1)NCCC2 + ClCl | reverse of the chlorination of a saturated carbon | 33.9 |
| Clc1nc2c(o1)NCCC2 + Cl -> c1nc2c(o1)NCCC2 + ClCl | reverse of the chlorination of the aromatic ring | 25.9 |
| C#CC(C)CO + CC(=O)O -> C#CC(C)COC(C)=O + O | reverse of the hydrolysis of the C(=O)-O bond | -2.8 |
| C#CC(C)C(Cl)OC(C)=O + Cl -> C#CC(C)COC(C)=O + ClCl | reverse of the chlorination of a saturated carbon | 29.8 |
| C=CC(C)COC(C)=O -> C#CC(C)COC(C)=O + [H][H] | reverse of the hydrogenation of the C#C bond to C=C | 40.6 |
| C#CC(C)COC=O + CC -> C#CC(C)COC(C)=O + C | reverse of the exchange of groups with methane | -10.0 |
| C#CC(C)COC(=O)CCl + Cl -> C#CC(C)COC(C)=O + ClCl | reverse of the chlorination of a saturated carbon | 23.0 |
| FC(F)C(Br)CCCl -> FC(F)C=CCCl + Br | reverse of the addition of hydrogen bromide to the C=C bond | 17.5 |
| FC(F)C(Cl)CCCl -> FC(F)C=CCCl + Cl | reverse of the addition of hydrogen chloride to the C=C bond | 16.2 |
| CC=CC(F)F + CCl -> FC(F)C=CCCl + C | reverse of the exchange of groups with methane | -1.8 |
| FC(F)C(Br)C(Br)CCl -> FC(F)C=CCCl + BrBr | reverse of the addition of bromine to the C=C bond | 26.0 |
| FC(F)CC(Cl)CCl -> FC(F)C=CCCl + Cl | reverse of the addition of hydrogen chloride to the C=C bond | 16.7 |
| FC(F)C=CC(Cl)Cl + Cl -> FC(F)C=CCCl + ClCl | reverse of the chlorination of a saturated carbon | 25.8 |
| FC(F)C1CC=CCC1CCl -> FC(F)C=CCCl + C=CC=C | reverse of the Diels-Alder reaction with 1,3-butadiene | 42.7 |
| OC(CCl)CC(F)F -> FC(F)C=CCCl + O | reverse of the addition of water to the C=C bond | 14.4 |
| CSc1noc(SC)c1Cl + Cl -> CSc1cc(SC)on1 + ClCl | reverse of the chlorination of the aromatic ring | 25.2 |
| CSc1cc(S(C)=O)no1 + O -> CSc1cc(SC)on1 + OO | reverse of the oxidation of the sulfur atom with hydrogen peroxide | 46.2 |
| CSc1noc(SC)c1[N+](=O)[O-] + O -> CSc1cc(SC)on1 + O[N+](=O)[O-] | reverse of the nitration of the aromatic ring with nitric acid | 27.2 |
| CSc1cc(S(C)=O)on1 + O -> CSc1cc(SC)on1 + OO | reverse of the oxidation of the sulfur atom with hydrogen peroxide | 46.3 |
| CSc1cc(SCCl)no1 + Cl -> CSc1cc(SC)on1 + ClCl | reverse of the chlorination of a saturated carbon | 24.8 |
| CSc1cc(SCCl)on1 + Cl -> CSc1cc(SC)on1 + ClCl | reverse of the chlorination of a saturated carbon | 25.7 |
| C#CC1CC=CCC1CC1CO1 -> C#CC=CCC1CO1 + C=CC=C | reverse of the Diels-Alder reaction with 1,3-butadiene | 37.5 |
| C#CC(Cl)CCC1CO1 -> C#CC=CCC1CO1 + Cl | reverse of the addition of hydrogen chloride to the C=C bond | 9.5 |
| C#CCC(O)CC1CO1 -> C#CC=CCC1CO1 + O | reverse of the addition of water to the C=C bond | 10.4 |
| C#CC(Br)C(Br)CC1CO1 -> C#CC=CCC1CO1 + BrBr | reverse of the addition of bromine to the C=C bond | 22.5 |
| C#CCC(Br)CC1CO1 -> C#CC=CCC1CO1 + Br | reverse of the addition of hydrogen bromide to the C=C bond | 15.0 |
| C#CC + C=CCC1CO1 -> C#CC=CCC1CO1 + C | reverse of the exchange of groups with methane | -6.3 |
| C#CC=CCC1OC1Cl + Cl -> C#CC=CCC1CO1 + ClCl | reverse of the chlorination of a saturated carbon | 30.6 |
| C#CC(O)CCC1CO1 -> C#CC=CCC1CO1 + O | reverse of the addition of water to the C=C bond | 6.7 |